**Geometry and vibrations, computed (gas phase, Å, at the energy minimum)**

**CN1C[C@H]2NC[C@H]([N+](=O)[O-])C[C@H]2[C@H]1Br, C8H14BrN3O2**

Harmonic vibrations (cm^-1): 30, 64, 88, 96, 138, 140, 178, 208, 239, 253, 289, 313, 345, 384, 413, 460, 508, 533, 599, 647, 728, 749, 768, 790, 873, 906, 911, 926, 932, 976, 1001, 1052, 1077, 1087, 1104, 1121, 1147, 1151, 1172, 1178, 1219, 1221, 1280, 1284, 1295, 1301, 1320, 1349, 1350, 1354, 1374, 1385, 1391, 1402, 1420, 1436, 1472, 1490, 1495, 1502, 1512, 1522, 1532, 1605, 3003, 3009, 3028, 3048, 3054, 3061, 3096, 3099, 3105, 3107, 3138, 3155, 3163, 3500
Zero-point energy: 146.7 kcal/mol
Entropy at 298.15 K (vibrations below 60 cm^-1 counted as 60): 486.4 J/(mol K)
Rotational constants (GHz): 0.934, 0.363, 0.304

28
CN1C[C@H]2NC[C@H]([N+](=O)[O-])C[C@H]2[C@H]1Br C8H14BrN3O2
Br 1.597 0.102 -1.878
C -0.038 -2.796 -2.284
H -1.575 2.011 0.537
H -1.182 -0.913 1.609
H 1.594 1.265 2.528
N 0.397 3.356 1.351
N -0.504 -1.853 -1.296
H -0.692 2.174 -0.976
C -0.721 1.638 -0.027
C -0.173 -2.129 0.099
H -0.160 1.091 2.637
H 1.577 -0.441 0.855
H 0.880 -2.419 0.202
H -0.788 -2.948 0.469
H -2.018 -0.011 -0.351
C 0.698 1.004 1.967
H -0.425 -2.520 -3.263
N 0.800 -0.366 1.502
C -0.408 -0.503 -1.538
H 1.056 -2.811 -2.331
H -0.400 -3.790 -2.031
C 0.520 1.968 0.792
O 1.341 4.114 1.184
C -0.419 -0.804 0.837
C -0.938 0.144 -0.274
H 1.421 1.993 0.188
O -0.617 3.628 1.978
H -0.823 -0.184 -2.486

**CN1C[C@H]2NC[C@H]([N+](=O)[O-])C[C@@H]2[C@@H]1Br, C8H14BrN3O2**

Harmonic vibrations (cm^-1): 22, 57, 85, 112, 130, 164, 175, 203, 245, 259, 294, 319, 347, 361, 433, 461, 504, 526, 559, 611, 704, 737, 769, 812, 861, 891, 918, 930, 964, 1012, 1046, 1059, 1076, 1098, 1107, 1141, 1152, 1168, 1170, 1190, 1208, 1231, 1248, 1263, 1292, 1299, 1312, 1320, 1351, 1369, 1378, 1387, 1404, 1414, 1430, 1439, 1467, 1482, 1494, 1505, 1514, 1516, 1527, 1608, 2975, 3001, 3004, 3018, 3022, 3059, 3068, 3093, 3098, 3116, 3133, 3134, 3158, 3520
Zero-point energy: 146.6 kcal/mol
Entropy at 298.15 K (vibrations below 60 cm^-1 counted as 60): 486.8 J/(mol K)
Rotational constants (GHz): 0.900, 0.316, 0.261

28
CN1C[C@H]2NC[C@H]([N+](=O)[O-])C[C@@H]2[C@@H]1Br C8H14BrN3O2
O 0.417 3.917 1.124
H -1.024 -2.455 0.589
H 1.266 -0.748 0.505
C -1.107 -1.733 -0.226
C -0.794 -0.316 0.246
C -0.613 1.370 1.896
C 0.679 -0.857 -1.494
H 1.522 1.118 2.110
H 2.129 1.473 -0.252
C -0.400 -2.897 -2.313
N -0.910 -0.046 1.670
C 1.078 1.316 -0.006
H 0.473 1.966 -0.638
H -2.107 -1.805 -0.662
H -0.723 1.592 2.956
C 0.828 1.650 1.465
C 0.661 -0.129 -0.168
H -1.189 -2.488 -2.954
H -1.851 -0.234 1.993
H -1.271 2.037 1.327
H 1.637 -1.059 -1.956
Br -0.148 0.375 -2.963
H -0.731 -3.848 -1.900
H -1.394 0.390 -0.344
N 1.120 3.101 1.702
N -0.075 -1.994 -1.237
H 0.484 -3.071 -2.923
O 2.043 3.376 2.454

**CN1C[C@H]2NC[C@@H]([N+](=O)[O-])C[C@H]2[C@H]1Br, C8H14BrN3O2**

Harmonic vibrations (cm^-1): 23, 49, 60, 123, 146, 164, 182, 214, 240, 266, 294, 317, 346, 386, 438, 462, 504, 575, 593, 648, 717, 731, 771, 781, 861, 905, 913, 931, 952, 994, 1015, 1059, 1074, 1086, 1096, 1134, 1144, 1148, 1161, 1187, 1197, 1218, 1246, 1267, 1297, 1312, 1324, 1332, 1342, 1357, 1365, 1378, 1387, 1397, 1415, 1427, 1466, 1494, 1495, 1508, 1511, 1516, 1523, 1611, 2998, 3010, 3032, 3053, 3056, 3071, 3099, 3108, 3109, 3130, 3137, 3138, 3164, 3500
Zero-point energy: 146.8 kcal/mol
Entropy at 298.15 K (vibrations below 60 cm^-1 counted as 60): 485.4 J/(mol K)
Rotational constants (GHz): 0.962, 0.325, 0.281

28
CN1C[C@H]2NC[C@@H]([N+](=O)[O-])C[C@H]2[C@H]1Br C8H14BrN3O2
H -2.449 0.239 -0.528
C -1.841 1.501 -2.844
N -0.974 -0.537 1.316
H -0.026 -0.300 3.157
H 1.936 0.277 2.027
H -2.441 0.612 -3.061
C 0.051 0.440 -1.730
N -1.025 1.308 -1.667
N 2.444 -1.706 2.187
H 1.235 1.378 -0.286
H 1.066 -1.655 -0.166
H -1.130 -1.298 0.663
C 1.505 -0.656 1.673
O 3.432 -1.327 2.798
H -2.276 1.955 -0.111
O 2.167 -2.872 1.951
H -1.202 1.710 -3.699
C 1.487 -0.704 0.152
C -0.629 0.658 0.567
C -1.733 1.063 -0.416
Br -0.575 -1.506 -2.214
H -0.451 1.452 1.294
H 2.499 -0.637 -0.246
C 0.634 0.465 -0.325
H -0.015 -1.942 2.506
H 0.722 0.623 -2.560
C 0.089 -0.891 2.247
H -2.501 2.351 -2.685

**C=C[C@H](O/C=C/[SiH3])c1ccc(OC)cc1, C12H16O2Si**

Harmonic vibrations (cm^-1): 29, 31, 65, 87, 98, 114, 119, 162, 168, 199, 212, 245, 261, 276, 307, 354, 409, 427, 462, 528, 537, 576, 624, 641, 643, 663, 667, 742, 795, 810, 823, 846, 864, 876, 945, 948, 952, 953, 963, 982, 984, 989, 1002, 1018, 1031, 1082, 1123, 1134, 1183, 1190, 1196, 1213, 1228, 1261, 1277, 1302, 1321, 1338, 1353, 1375, 1386, 1448, 1455, 1480, 1507, 1517, 1553, 1632, 1642, 1664, 1695, 2237, 2244, 2246, 3006, 3021, 3090, 3158, 3158, 3163, 3171, 3177, 3182, 3187, 3207, 3221, 3257
Zero-point energy: 155.4 kcal/mol
Entropy at 298.15 K (vibrations below 60 cm^-1 counted as 60): 535.2 J/(mol K)
Rotational constants (GHz): 0.611, 0.330, 0.238

31
C=C[C@H](O/C=C/[SiH3])c1ccc(OC)cc1 C12H16O2Si
H -3.266 0.986 -1.442
C 1.681 -1.988 0.561
C -2.395 1.798 2.869
H -3.025 1.009 -4.011
Si -1.582 1.255 -3.807
H -2.486 2.028 3.920
H -3.298 1.614 2.307
C 3.781 -2.985 0.141
C -2.246 1.159 -1.120
C -1.198 1.745 2.292
O 2.420 -3.126 0.499
C -0.944 1.416 0.849
H -0.022 -3.156 1.109
C 1.310 0.380 0.384
C -1.246 1.323 -1.997
H -0.471 2.279 0.367
H 3.204 -0.557 0.023
C 0.337 -2.157 0.910
H 4.196 -3.987 0.143
C -0.500 -1.061 0.998
H -1.211 2.519 -4.477
H -0.235 1.465 -1.637
H -0.812 0.173 -4.455
H 1.696 1.369 0.165
O -2.203 1.178 0.231
H 3.883 -2.551 -0.855
H -0.300 1.925 2.871
H 4.317 -2.367 0.863
C -0.022 0.224 0.727
C 2.173 -0.714 0.300
H -1.538 -1.195 1.271

**C=C[C@H](O/C=C\[SiH3])c1ccc(OC)cc1, C12H16O2Si**

Harmonic vibrations (cm^-1): 22, 31, 49, 60, 79, 95, 110, 120, 161, 183, 219, 263, 285, 317, 364, 367, 399, 422, 475, 504, 540, 553, 604, 642, 653, 677, 690, 739, 745, 790, 817, 830, 841, 862, 948, 954, 955, 958, 964, 970, 978, 991, 1019, 1023, 1031, 1079, 1100, 1112, 1130, 1183, 1193, 1213, 1230, 1247, 1290, 1313, 1332, 1336, 1342, 1380, 1397, 1451, 1456, 1480, 1507, 1518, 1556, 1631, 1655, 1664, 1694, 2242, 2246, 2249, 2985, 3023, 3092, 3136, 3151, 3160, 3169, 3170, 3189, 3190, 3206, 3221, 3245
Zero-point energy: 155.0 kcal/mol
Entropy at 298.15 K (vibrations below 60 cm^-1 counted as 60): 542.8 J/(mol K)
Rotational constants (GHz): 0.740, 0.300, 0.246

31
C=C[C@H](O/C=C\[SiH3])c1ccc(OC)cc1 C12H16O2Si
C -0.438 -0.374 -0.290
C -0.703 2.005 -0.363
O 2.274 0.071 0.502
H -4.352 -1.291 0.497
C 2.270 0.948 -1.664
C -2.079 1.860 -0.405
C 2.025 0.174 1.833
H 2.144 0.811 -3.754
C 1.630 1.062 -0.311
H 4.230 -2.450 1.535
H 2.094 -0.676 3.706
H -2.735 2.717 -0.445
C -4.602 -0.741 -0.412
H -4.297 -1.323 -1.283
Si 2.836 -2.496 2.019
C 2.265 -0.853 2.653
H 2.759 -3.484 3.114
H -0.272 2.998 -0.374
H 0.530 0.866 -2.850
C -1.821 -0.538 -0.323
O -4.002 0.540 -0.419
H 0.201 -1.246 -0.238
H -2.236 -1.534 -0.297
H -5.672 -0.569 -0.448
C 0.135 0.891 -0.310
H 1.871 2.047 0.107
C -2.644 0.584 -0.384
H 3.354 0.947 -1.649
C 1.610 0.870 -2.816
H 1.977 -2.954 0.908
H 1.648 1.138 2.160

**CC(C)(CNO)COC(=O)n1ncnc1C(F)(F)C(C)(C)F, C12H19F3N4O3**

Harmonic vibrations (cm^-1): 19, 28, 49, 55, 72, 78, 108, 111, 139, 151, 179, 197, 208, 216, 234, 238, 242, 253, 254, 266, 270, 285, 312, 313, 339, 360, 381, 393, 411, 418, 449, 456, 486, 536, 561, 568, 602, 669, 678, 683, 755, 762, 784, 858, 868, 877, 902, 916, 944, 953, 961, 963, 977, 992, 996, 1015, 1021, 1028, 1055, 1088, 1114, 1133, 1170, 1179, 1211, 1220, 1231, 1239, 1244, 1262, 1274, 1308, 1317, 1330, 1340, 1355, 1394, 1402, 1404, 1414, 1417, 1430, 1431, 1449, 1466, 1480, 1490, 1491, 1496, 1501, 1502, 1507, 1509, 1514, 1517, 1524, 1562, 1845, 2994, 3030, 3035, 3057, 3058, 3059, 3065, 3103, 3105, 3115, 3119, 3134, 3144, 3150, 3162, 3169, 3278, 3496, 3687
Zero-point energy: 205.3 kcal/mol
Entropy at 298.15 K (vibrations below 60 cm^-1 counted as 60): 650.4 J/(mol K)
Rotational constants (GHz): 0.602, 0.152, 0.138

41
CC(C)(CNO)COC(=O)n1ncnc1C(F)(F)C(C)(C)F C12H19F3N4O3
H -4.457 -2.573 0.248
C 3.761 -0.109 -2.842
H -4.186 -1.535 3.794
O 1.007 0.176 -0.364
N -0.788 1.646 0.915
N -0.826 0.286 0.901
H 3.228 1.209 0.307
H 1.018 -0.165 -2.400
H 0.165 2.442 -0.686
C 1.702 -0.255 -1.557
H 4.661 0.463 -3.067
C -3.266 -2.127 1.945
C -0.153 -0.403 -0.167
H 2.113 1.941 -3.219
N 1.908 2.853 -1.331
C -3.498 -2.104 0.452
C -1.582 1.949 1.919
H -1.778 2.969 2.196
C 2.639 2.004 -2.259
O -0.642 -1.318 -0.757
F -0.917 -2.358 1.764
H 3.599 2.499 -2.435
H 3.966 -0.353 -0.087
N -2.119 0.882 2.565
H 3.187 -0.209 -3.765
H -5.308 -1.906 2.472
F -1.712 -1.648 3.652
C -1.634 -0.145 1.904
F -3.232 -3.457 2.352
H 4.715 1.145 -0.644
C 3.760 0.651 -0.460
C -1.876 -1.579 2.312
H -2.711 -2.639 -0.071
H -4.407 -0.378 2.478
H 4.067 -1.105 -2.521
C -4.361 -1.435 2.727
O 0.504 2.668 -1.564
H -3.528 -1.080 0.082
H 2.062 3.813 -1.615
H 1.966 -1.304 -1.423
C 2.950 0.591 -1.750